**Computed proton affinities (isolated molecules, 298.15 K, from a machine-learned potential, ±2 kJ/mol)**

**CS(=O)(=O)c1cnn[nH]1**

ion formed: atom | proton affinity (kJ/mol)
CS(=O)(=O)c1c[nH+]n[nH]1: N | 864
CS(=O)(=O)c1cn[nH+][nH]1: N | 813
CS(=O)(=[OH+])c1cnn[nH]1: O | 759

**CS(=O)(=O)c1cnnnc1C(=O)Oc1ccccc1N**

CS(=O)(=O)c1cnnnc1C(=O)Oc1ccccc1[NH3+]: N | 908
CS(=O)(=O)c1cnn[nH+]c1C(=O)Oc1ccccc1N: N | 881
CS(=O)(=O)c1cn[nH+]nc1C(=O)Oc1ccccc1N: N | 858
CS(=O)(=O)c1c[nH+]nnc1C(=O)Oc1ccccc1N: N | 845

**CS(=O)(=O)c1cnnnc1F**

CS(=O)(=O)c1cn[nH+]nc1F: N | 826
CS(=O)(=O)c1c[nH+]nnc1F: N | 822
CS(=O)(=O)c1cnn[nH+]c1F: N | 798
CS(=O)(=[OH+])c1cnnnc1F: O | 740

**CS(=O)(=O)c1cnns1**

CS(=O)(=O)c1c[nH+]ns1: N | 837
CS(=O)(=O)c1cn[nH+]s1: N | 813
CS(=O)(=[OH+])c1cnns1: O | 763

**CS(=O)(=O)c1cnoc1**

CS(=O)(=O)c1c[nH+]oc1: N | 807
CS(=O)(=[OH+])c1cnoc1: O | 782

**CS(=O)(=O)c1cnsc1**

CS(=O)(=O)c1c[nH+]sc1: N | 841
CS(=O)(=[OH+])c1cnsc1: O | 799

**CS(=O)(=O)c1cnsn1**

CS(=O)(=O)c1cns[nH+]1: N | 800
CS(=O)(=O)c1c[nH+]sn1: N | 795
CS(=O)(=[OH+])c1cnsn1: O | 789

**CS(=O)(=O)c1csnn1**

CS(=O)(=O)c1csn[nH+]1: N | 840
CS(=O)(=O)c1cs[nH+]n1: N | 810
CS(=O)(=[OH+])c1csnn1: O | 796

**CS(=O)(=O)c1nc(OC2CCCN2)c[nH]1**

CS(=O)(=O)c1nc(OC2CCC[NH2+]2)c[nH]1: N | 964
CS(=O)(=O)c1[nH]cc(OC2CCCN2)[nH+]1: N | 940
CS(=O)(=[OH+])c1nc(OC2CCCN2)c[nH]1: O | 828

**CS(=O)(=O)c1nc(OCc2ccc(NN)nc2)cnc1CCl**

CS(=O)(=O)c1nc(OCc2ccc(NN)[nH+]c2)cnc1CCl: N | 998
CS(=O)(=O)c1nc(OCc2ccc(N[NH3+])nc2)cnc1CCl: N | 945
CS(=O)(=O)c1nc(OCc2ccc([NH2+]N)nc2)cnc1CCl: N | 914
CS(=O)(=O)c1[nH+]c(OCc2ccc(NN)nc2)cnc1CCl: N | 897
CS(=O)(=O)c1nc(OCc2ccc(NN)nc2)c[nH+]c1CCl: N | 892

**CS(=O)(=O)c1nc(S(N)(=O)=O)oc1O**

CS(=O)(=O)c1[nH+]c(S(N)(=O)=O)oc1O: N | 839
CS(=O)(=[OH+])c1nc(S(N)(=O)=O)oc1O: O | 783
CS(=O)(=O)c1nc(S(N)(=O)=[OH+])oc1O: O | 761

**CS(=O)(=O)c1nc[nH]c1C#Cc1c[nH]nc1C#CC(F)F**

CS(=O)(=O)c1[nH+]c[nH]c1C#Cc1c[nH]nc1C#CC(F)F: N | 939
CS(=O)(=O)c1nc[nH]c1C#Cc1c[nH][nH+]c1C#CC(F)F: N | 884
CS(=O)(=[OH+])c1nc[nH]c1C#Cc1c[nH]nc1C#CC(F)F: O | 880